**Conformers, calculated (isolated molecules, atoms numbered as in the SMILES, hydrogens last, ±0.004 eV)**

C#C[C@@H]1[C@@H]([Si](C)(C)C)[C@@H](Nc2cnoc2)CCC[C@@H]1P(C)C:

conformer: shape | relative energy (eV)
- 1: C3-C4-Si5-C6 -162°; C4-C9-N10-C11 -150°; C9-N10-C11-C12 168°; C18-C19-P20-C21 67° | 0.000
- 2: C3-C4-Si5-C6 86°; C4-C9-N10-C11 -78°; C9-N10-C11-C12 -179°; C18-C19-P20-C21 173° | 0.008
- 3: C3-C4-Si5-C6 70°; C4-C9-N10-C11 -142°; C9-N10-C11-C12 -24°; C18-C19-P20-C21 180° | 0.047
- 4: C3-C4-Si5-C6 176°; C4-C9-N10-C11 -165°; C9-N10-C11-C12 -163°; C18-C19-P20-C21 62° | 0.048
- 5: C3-C4-Si5-C6 79°; C4-C9-N10-C11 -168°; C9-N10-C11-C12 51°; C18-C19-P20-C21 179° | 0.054

C#C[C@@H]1[C@@H]([Si](C)(C)C)[C@H](Nc2cnoc2)CCC[C@H]1P(C)C:

- 1: C3-C4-Si5-C6 55°; C4-C9-N10-C11 152°; C9-N10-C11-C12 -171°; C18-C19-P20-C21 -62° | 0.000
- 2: C3-C4-Si5-C6 58°; C4-C9-N10-C11 152°; C9-N10-C11-C12 -170°; C18-C19-P20-C21 64° | 0.015
- 3: C3-C4-Si5-C6 -180°; C4-C9-N10-C11 156°; C9-N10-C11-C12 1°; C18-C19-P20-C21 -173° | 0.071
- 4: C3-C4-Si5-C6 -141°; C4-C9-N10-C11 166°; C9-N10-C11-C12 169°; C18-C19-P20-C21 -57° | 0.072
- 5: C3-C4-Si5-C6 31°; C4-C9-N10-C11 161°; C9-N10-C11-C12 168°; C18-C19-P20-C21 61° | 0.166

C#C[C@@H]1[C@@H](S)[C@@]2(C(=O)c3cncnn3)[C@@H](C)CCC[C@]12O:

- 1: C3-C4-S5-H25 169°; C4-C6-C7-O8 -112°; C6-C7-C9-C10 179°; C19-C20-O21-H38 172° | 0.000
- 2: C3-C4-S5-H25 169°; C4-C6-C7-O8 -118°; C6-C7-C9-C10 -178°; C19-C20-O21-H38 170°; C4 on C6 equatorial; C7 on C6 axial; C16 on C15 axial; O21 on C20 axial; C3 on C20 equatorial | 0.007
- 3: C3-C4-S5-H25 -60°; C4-C6-C7-O8 -114°; C6-C7-C9-C10 -176°; C19-C20-O21-H38 179° | 0.012
- 4: C3-C4-S5-H25 53°; C4-C6-C7-O8 -112°; C6-C7-C9-C10 -177°; C19-C20-O21-H38 -59° | 0.050

C#C[C@@H]1[C@@H](S)[C@]2(C(=O)c3cncnn3)[C@H](C)CCC[C@]12O:

- 1: C3-C4-S5-H25 -180°; C4-C6-C7-O8 93°; C6-C7-C9-C10 -171°; C19-C20-O21-H38 169°; hydrogen bond O21-H···O8 1.90 Å | 0.000
- 2: C3-C4-S5-H25 58°; C4-C6-C7-O8 3°; C6-C7-C9-C10 166°; C19-C20-O21-H38 -53° | 0.030
- 3: C3-C4-S5-H25 -44°; C4-C6-C7-O8 97°; C6-C7-C9-C10 -174°; C19-C20-O21-H38 168°; hydrogen bond O21-H···O8 1.89 Å | 0.035
- 4: C3-C4-S5-H25 56°; C4-C6-C7-O8 25°; C6-C7-C9-C10 149°; C19-C20-O21-H38 -168° | 0.102

C#C[C@@H]1[C@H](F)O[C@@H](B(O)O)C[C@@H]1S:

- 1: O6-C7-B8-O9 -6°; C7-B8-O9-H18 0°; C7-B8-O10-H19 179°; C11-C12-S13-H23 -163°; C2 on C3 equatorial; F5 on C4 axial; B8 on C7 equatorial; S13 on C12 axial; hydrogen bond O9-H···O6 2.16 Å | 0.000
- 2: O6-C7-B8-O9 -173°; C7-B8-O9-H18 -179°; C7-B8-O10-H19 180°; C11-C12-S13-H23 -76°; C2 on C3 equatorial; F5 on C4 axial; B8 on C7 equatorial; S13 on C12 axial | 0.285
- 3: O6-C7-B8-O9 176°; C7-B8-O9-H18 178°; C7-B8-O10-H19 -179°; C11-C12-S13-H23 -161°; C2 on C3 equatorial; F5 on C4 axial; B8 on C7 equatorial; S13 on C12 axial | 0.299
- 4: O6-C7-B8-O9 175°; C7-B8-O9-H18 178°; C7-B8-O10-H19 -179°; C11-C12-S13-H23 75°; C2 on C3 equatorial; F5 on C4 axial; B8 on C7 equatorial; S13 on C12 axial | 0.317

C#C[C@@H]1[C@H](F)O[C@H](B(O)O)C[C@@H]1S:

- 1: O6-C7-B8-O9 -180°; C7-B8-O9-H18 179°; C7-B8-O10-H19 0°; C11-C12-S13-H23 -68°; C2 on C3 axial; F5 on C4 equatorial; B8 on C7 equatorial; S13 on C12 equatorial; hydrogen bond O10-H···O6 2.15 Å | 0.000
- 2: O6-C7-B8-O9 179°; C7-B8-O9-H18 179°; C7-B8-O10-H19 0°; C11-C12-S13-H23 73°; C2 on C3 axial; F5 on C4 equatorial; B8 on C7 equatorial; S13 on C12 equatorial; hydrogen bond O10-H···O6 2.16 Å | 0.070
- 3: O6-C7-B8-O9 55°; C7-B8-O9-H18 179°; C7-B8-O10-H19 17°; C11-C12-S13-H23 -95°; C2 on C3 equatorial; F5 on C4 axial; B8 on C7 axial; S13 on C12 axial | 0.258
- 4: O6-C7-B8-O9 -179°; C7-B8-O9-H18 -175°; C7-B8-O10-H19 176°; C11-C12-S13-H23 67°; C2 on C3 equatorial; F5 on C4 axial; B8 on C7 axial; S13 on C12 axial | 0.424